**Isomers, computed (isolated molecules, 298.15 K)**

**C11H10FNO3 (±0.011 eV)**

isomer	relative enthalpy (eV)
NC(=O)[C@H]1COC(=O)[C@@H]1c1ccc(F)cc1	0.000
NC(=O)[C@H]1COC(=O)[C@H]1c1ccc(F)cc1	0.091

**C13H14O3 (±0.03 eV)**

isomer	relative enthalpy (eV)
Cc1ccc(CC(O)(O)c2ccco2)cc1	0.000
OC(O)(CCc1ccccc1)c1ccco1	0.111
CC(=O)[C@H](O)/C=C/C(=O)c1ccc(C)cc1	0.151
CC(=O)C[C@H](O)/C=C/C(=O)c1ccccc1	0.203
CO[C@](O)(Cc1ccccc1)c1ccco1	0.552
COc1ccc(C[C@H](O)c2ccco2)cc1	0.796
O=C(/C=C/[C@H](O)[C@H]1CO1)Cc1ccccc1	1.579
Cc1ccc([C@H](O)/C=C/C(=O)[C@H]2CO2)cc1	1.617

**C6H14N2O (±0.008 eV)**

isomer	relative enthalpy (eV)
CC(C)C/C(CN)=N\O	0.000
CC(C)C/C(CN)=N/O	0.017

**C6H11NO2S (±0.009 eV)**

isomer	relative enthalpy (eV)
NC(=O)[C@H]1CCC[C@H](S)O1	0.000
NC(=O)[C@H]1CCC[C@@H](S)O1	0.006

**C17H24N4O2S (±0.015 eV)**

isomer	relative enthalpy (eV)
N[C@H]1C[C@H]1C(=O)N[C@H]1C[C@H]2C[C@@H](C(=O)Nc3cnsc3)CC[C@@H]2C1	0.000
N[C@H]1C[C@H]1C(=O)N[C@H]1C[C@@H]2CC[C@@H](C(=O)Nc3cnsc3)C[C@@H]2C1	0.001
N[C@H]1C[C@H]1C(=O)N[C@H]1C[C@H]2C[C@H](C(=O)Nc3cnsc3)CC[C@@H]2C1	0.012
N[C@H]1C[C@H]1C(=O)N[C@H]1C[C@H]2CC[C@H](C(=O)Nc3cnsc3)C[C@H]2C1	0.085

**C9H15N (±0.009 eV)**

isomer	relative enthalpy (eV)
C#CC[N@]1C[C@H]1C(C)(C)C	0.000
C#CC[N@]1C[C@@H]1C(C)(C)C	0.343